Vibrations (computed, gas phase, harmonic):

**N=C(N)Cc1ccc(Cl)cc1, C8H9ClN2**

Frequencies (harmonic, cm-1): 20, 43, 67, 153, 238, 319, 339, 367, 414, 427, 442, 501, 515, 570, 629, 643, 696, 739, 818, 844, 846, 862, 899, 950, 969, 986, 1037, 1120, 1121, 1138, 1166, 1198, 1202, 1228, 1305, 1324, 1346, 1432, 1444, 1476, 1531, 1621, 1635, 1647, 1711, 3053, 3105, 3177, 3180, 3212, 3213, 3513, 3574, 3691
Zero-point energy: 4.321 eV
Entropy at 298.15 K (vibrations below 60 cm^-1 counted as 60): 421.9 J/(mol K)
Rotational constants (GHz): 2.824, 0.423, 0.407

**CC(C)[C@@H](O)[C@@H](O)C=O, C6H12O3**

Frequencies (harmonic, cm-1): 63, 75, 111, 178, 220, 233, 257, 278, 292, 299, 341, 405, 444, 463, 509, 624, 773, 807, 868, 932, 951, 976, 1013, 1037, 1067, 1143, 1152, 1191, 1214, 1240, 1288, 1322, 1343, 1352, 1386, 1389, 1407, 1417, 1428, 1461, 1495, 1504, 1520, 1522, 1763, 2988, 3011, 3022, 3033, 3040, 3065, 3093, 3113, 3116, 3122, 3709, 3851
Zero-point energy: 4.892 eV
Entropy at 298.15 K (vibrations below 60 cm^-1 counted as 60): 419.0 J/(mol K)
Rotational constants (GHz): 2.931, 0.984, 0.871

**CC[C@@H](C)C(F)(F)F, C5H9F3**

Frequencies (harmonic, cm-1): 67, 82, 190, 204, 223, 287, 314, 349, 406, 460, 558, 580, 669, 781, 814, 890, 979, 1008, 1046, 1078, 1151, 1171, 1209, 1218, 1295, 1310, 1354, 1380, 1415, 1424, 1426, 1499, 1506, 1512, 1519, 1524, 3042, 3046, 3054, 3058, 3094, 3118, 3126, 3135, 3145
Zero-point energy: 3.764 eV
Entropy at 298.15 K (vibrations below 60 cm^-1 counted as 60): 383.2 J/(mol K)
Rotational constants (GHz): 3.145, 1.417, 1.225

**C[C@@]1(NO)C[C@H](C(=O)O)C[C@]1(Cl)C(=O)N(C#N)c1nnn[nH]1, C10H12ClN7O4**

Frequencies (harmonic, cm-1): 25, 37, 48, 65, 91, 102, 137, 150, 153, 178, 185, 192, 206, 219, 225, 247, 273, 302, 339, 349, 356, 375, 386, 400, 436, 474, 493, 512, 553, 561, 577, 612, 617, 627, 649, 694, 727, 737, 741, 760, 774, 797, 827, 839, 932, 964, 985, 993, 998, 1006, 1024, 1057, 1062, 1076, 1084, 1100, 1134, 1154, 1179, 1198, 1212, 1238, 1253, 1257, 1274, 1289, 1313, 1322, 1345, 1362, 1368, 1408, 1412, 1429, 1488, 1497, 1504, 1507, 1509, 1540, 1593, 1761, 1792, 2315, 3057, 3070, 3093, 3094, 3140, 3142, 3154, 3166, 3532, 3659, 3706, 3768
Zero-point energy: 6.792 eV
Entropy at 298.15 K (vibrations below 60 cm^-1 counted as 60): 604.9 J/(mol K)
Rotational constants (GHz): 0.461, 0.174, 0.169